Computed positions (Å), a relaxed molecule. Atoms in no particular order

atom x y z
C1 -0.425 2.502 1.089
H2 1.278 -3.397 0.076
C3 -1.151 1.173 1.088
C4 0.051 -1.121 0.675
C5 -0.323 -0.968 -1.830
H6 0.129 0.022 -1.909
C7 0.235 -1.712 -0.655
H8 0.444 -1.675 1.520
H9 -1.397 -0.816 -1.714
H10 -2.223 1.197 1.261
C11 -0.564 0.022 0.892
H12 1.213 2.021 -0.012
H13 -0.868 3.137 0.319
H14 -0.619 3.002 2.040
H15 1.441 1.870 1.578
H16 -0.140 -1.510 -2.755
N17 1.010 2.459 0.878
C18 0.882 -2.877 -0.785
H19 1.028 -3.329 -1.756

Bonds of each atom but hydrogen, with their lengths:
C1: C3 1.514, H13 1.092, H14 1.092, N17 1.451
C3: C1 1.514, H10 1.086, C11 1.307
C4: C7 1.467, H8 1.084, C11 1.316
C5: H6 1.091, C7 1.499, H9 1.091, H16 1.088
C7: C4 1.467, C5 1.499, C18 1.339
C11: C3 1.307, C4 1.316
N17: C1 1.451, H12 1.012, H15 1.011
C18: H2 1.081, C7 1.339, H19 1.081

Double bonds: C3=C11, C4=C11, C7=C18

SMILES: C=C(C)C=C=CCN

Atoms in the order of the SMILES: C18, C7, C5, C4, C11, C3, C1, N17